Computed bond lengths and angles (isolated molecules, atoms numbered as in the SMILES, hydrogens last):

N=C(CS)OCCC(=O)O

| bond | length (Å) |
| --- | --- |
| N1=C2 | 1.270 |
| C2-C3 | 1.509 |
| C3-S4 | 1.802 |
| C2-O5 | 1.336 |
| O5-C6 | 1.439 |
| C6-C7 | 1.532 |
| C7-C8 | 1.519 |
| C8=O9 | 1.202 |
| C8-O10 | 1.336 |

| angle | value (degrees) |
| --- | --- |
| N1-C2-C3 | 127.9 |
| N1-C2-O5 | 122.7 |
| C3-C2-O5 | 109.5 |
| C2-C3-S4 | 115.2 |
| C2-O5-C6 | 116.1 |
| O5-C6-C7 | 112.4 |
| C6-C7-C8 | 113.1 |
| C7-C8-O9 | 123.0 |
| C7-C8-O10 | 115.1 |
| O9-C8-O10 | 121.9 |

C(=N/[C@@H]1C[C@@H]2CSCC[C@H]2c2nccnc2O1)/c1nnc[nH]1

| bond | length (Å) |
| --- | --- |
| C1=N2 | 1.277 |
| N2-C3 | 1.450 |
| C3-C4 | 1.522 |
| C4-C5 | 1.527 |
| C5-C6 | 1.525 |
| C6-S7 | 1.805 |
| S7-C8 | 1.806 |
| C8-C9 | 1.521 |
| C9-C10 | 1.532 |
| C10-C11 | 1.512 |
| C11:N12 | 1.335 |
| N12:C13 | 1.332 |
| C13:C14 | 1.386 |
| C14:N15 | 1.334 |
| N15:C16 | 1.320 |
| C16-O17 | 1.369 |
| C1-C18 | 1.460 |
| C18:N19 | 1.319 |
| N19:N20 | 1.369 |
| N20:C21 | 1.313 |
| C21:N22 | 1.352 |
| O17-C3 | 1.444 |
| N22:C18 | 1.361 |
| C10-C5 | 1.534 |
| C16:C11 | 1.403 |

| angle | value (degrees) |
| --- | --- |
| N2-C1-C18 | 131.8 |
| C1-N2-C3 | 121.3 |
| N2-C3-C4 | 109.0 |
| N2-C3-O17 | 113.3 |
| C4-C3-O17 | 111.1 |
| C3-C4-C5 | 112.0 |
| C4-C5-C6 | 111.6 |
| C4-C5-C10 | 110.2 |
| C6-C5-C10 | 109.4 |
| C5-C6-S7 | 112.7 |
| C6-S7-C8 | 98.1 |
| S7-C8-C9 | 113.1 |
| C8-C9-C10 | 111.6 |
| C9-C10-C11 | 110.1 |

C(=N\[C@@H]1C[C@@H]2CSCC[C@@H]2c2nccnc2O1)/c1nnc[nH]1

| bond | length (Å) |
| --- | --- |
| C1=N2 | 1.273 |
| N2-C3 | 1.436 |
| C3-C4 | 1.515 |
| C4-C5 | 1.527 |
| C5-C6 | 1.531 |
| C6-S7 | 1.808 |
| S7-C8 | 1.807 |
| C8-C9 | 1.522 |
| C9-C10 | 1.535 |
| C10-C11 | 1.505 |
| C11:N12 | 1.332 |
| N12:C13 | 1.337 |
| C13:C14 | 1.384 |
| C14:N15 | 1.337 |
| N15:C16 | 1.318 |
| C16-O17 | 1.360 |
| C1-C18 | 1.453 |
| C18:N19 | 1.312 |
| N19:N20 | 1.378 |
| N20:C21 | 1.310 |
| C21:N22 | 1.356 |
| O17-C3 | 1.434 |
| N22:C18 | 1.359 |
| C10-C5 | 1.540 |
| C16:C11 | 1.406 |

| angle | value (degrees) |
| --- | --- |
| N2-C1-C18 | 118.5 |
| C1-N2-C3 | 119.6 |
| N2-C3-C4 | 109.1 |
| N2-C3-O17 | 111.2 |
| C4-C3-O17 | 110.6 |
| C3-C4-C5 | 114.6 |
| C4-C5-C6 | 110.0 |
| C4-C5-C10 | 116.4 |
| C6-C5-C10 | 108.8 |
| C5-C6-S7 | 113.5 |
| C6-S7-C8 | 97.5 |
| S7-C8-C9 | 112.9 |
| C8-C9-C10 | 111.5 |
| C9-C10-C11 | 110.7 |